Effects of one substituent, calculated (gas phase, 298.15 K, ±2 kJ/mol):

Bond dissociation enthalpy

substituent	molecule	product	bond dissociation enthalpy (kJ/mol)
methylsulfinyl	CS(=O)C=C=CCF	CS(=O)C=C=C[CH]F + [H]	359
acetyl	CC(=O)C=C=CCF	CC(=O)C=C=C[CH]F + [H]	365
H	C=C=CCF	C=C=C[CH]F + [H]	366
carbamoyl	NC(=O)C=C=CCF	NC(=O)C=C=C[CH]F + [H]	366
4-aminophenyl	Nc1ccc(C=C=CCF)cc1	Nc1ccc(C=C=C[CH]F)cc1 + [H]	367
4-methylphenyl	Cc1ccc(C=C=CCF)cc1	Cc1ccc(C=C=C[CH]F)cc1 + [H]	368
benzyl	FCC=C=CCc1ccccc1	F[CH]C=C=CCc1ccccc1 + [H]	368
vinyl	C=CC=C=CCF	C=CC=C=C[CH]F + [H]	368
ethynyl	C#CC=C=CCF	C#CC=C=C[CH]F + [H]	368
ethyl	CCC=C=CCF	CCC=C=C[CH]F + [H]	369

substituent	molecule	product	bond dissociation enthalpy (kJ/mol)
dimethylamino	CN(C)c1cccc(O)c1	CN(C)c1[c]ccc(O)c1 + [H]	470
isopropyl	CC(C)c1cccc(O)c1	CC(C)c1[c]ccc(O)c1 + [H]	473
methyl	Cc1cccc(O)c1	Cc1[c]ccc(O)c1 + [H]	475
ethyl	CCc1cccc(O)c1	CCc1[c]ccc(O)c1 + [H]	475
aminomethyl	NCc1cccc(O)c1	NCc1[c]ccc(O)c1 + [H]	475
2-hydroxyethyl	OCCc1cccc(O)c1	OCCc1[c]ccc(O)c1 + [H]	476
H	Oc1ccccc1	Oc1cc[c]cc1 + [H]	476
vinyl	C=Cc1cccc(O)c1	C=Cc1[c]ccc(O)c1 + [H]	477
amino	Nc1cccc(O)c1	Nc1[c]ccc(O)c1 + [H]	478
acetoxy	CC(=O)Oc1cccc(O)c1	CC(=O)Oc1[c]ccc(O)c1 + [H]	480
trifluoromethyl	Oc1cccc(C(F)(F)F)c1	Oc1cc[c]c(C(F)(F)F)c1 + [H]	482
methylsulfonyl	CS(=O)(=O)c1cccc(O)c1	CS(=O)(=O)c1[c]ccc(O)c1 + [H]	483

Proton affinity

substituent	molecule	product	proton affinity (kJ/mol)
fluoro	O=C(CF)CCO	OCCC(=[OH+])CF	832
hydroxy	O=C(CO)CCO	OCCC(=[OH+])CO	839
bromo	O=C(CBr)CCO	OCCC(=[OH+])CBr	846
phenoxy	O=C(CCO)COc1ccccc1	OCCC(=[OH+])COc1ccccc1	849
4-nitrophenyl	O=C(CCO)Cc1ccc([N+](=O)[O-])cc1	O=[N+]([O-])c1ccc(CC(=[OH+])CCO)cc1	851
formyl	O=CCC(=O)CCO	O=CCC(=[OH+])CCO	856
chloromethyl	O=C(CCO)CCCl	OCCC(=[OH+])CCCl	857
methyl	CCC(=O)CCO	CCC(=[OH+])CCO	865
allyl	C=CCCC(=O)CCO	C=CCCC(=[OH+])CCO	874
cyclopropyl	O=C(CCO)CC1CC1	OCCC(=[OH+])CC1CC1	875
phenyl	O=C(CCO)Cc1ccccc1	OCCC(=[OH+])Cc1ccccc1	879
dimethylphosphino	CP(C)CC(=O)CCO	CP(C)CC(=[OH+])CCO	888